Reaction enthalpies from bond strengths (computed, isolated molecules, 298.15 K, bond dissociation enthalpies in kJ/mol, ±2 kJ/mol)

CC(=O)C1CC1Oc1ccccc1 + water (O) -> methanol (CO) + O=CC1CC1Oc1ccccc1; broken C-C in CC(=O)C1CC1Oc1ccccc1 360, O-H in water (O) 496; formed C-O in methanol (CO) 384, C-H in O=CC1CC1Oc1ccccc1 376; ΔH 856 - 760 = 96 kJ/mol